**Conformers, computed (isolated molecules, atoms numbered as in the SMILES, hydrogens last, machine-learned potential, ±0.4 kJ/mol)**

O=CCN(C=O)CCC(=O)O

| conformer | shape | relative energy (kJ/mol) |
| --- | --- | --- |
| 1 | O1-C2-C3-N4 -3°; C2-C3-N4-C5 -90°; C3-N4-C5-O6 -9°; C3-N4-C7-C8 110°; N4-C7-C8-C9 -67° | 0.0 |
| 2 | O1-C2-C3-N4 2°; C2-C3-N4-C5 94°; C3-N4-C5-O6 6°; C3-N4-C7-C8 -79°; N4-C7-C8-C9 -69° | 0.2 |
| 3 | O1-C2-C3-N4 -142°; C2-C3-N4-C5 -88°; C3-N4-C5-O6 1°; C3-N4-C7-C8 -69°; N4-C7-C8-C9 -67° | 2.1 |
| 4 | O1-C2-C3-N4 9°; C2-C3-N4-C5 78°; C3-N4-C5-O6 2°; C3-N4-C7-C8 68°; N4-C7-C8-C9 177° | 3.3 |
| 5 | O1-C2-C3-N4 1°; C2-C3-N4-C5 -120°; C3-N4-C5-O6 -175°; C3-N4-C7-C8 -116°; N4-C7-C8-C9 176° | 4.8 |

O=CCN(C=O)CCc1ccccc1

| conformer | shape | relative energy (kJ/mol) |
| --- | --- | --- |
| 1 | O1-C2-C3-N4 -1°; C2-C3-N4-C5 111°; C3-N4-C5-O6 178°; C3-N4-C7-C8 -99°; N4-C7-C8-C9 58° | 0.0 |
| 2 | O1-C2-C3-N4 2°; C2-C3-N4-C5 108°; C3-N4-C5-O6 0°; C3-N4-C7-C8 -79°; N4-C7-C8-C9 -64° | 0.6 |
| 3 | O1-C2-C3-N4 -134°; C2-C3-N4-C5 -82°; C3-N4-C5-O6 0°; C3-N4-C7-C8 -67°; N4-C7-C8-C9 -61° | 1.0 |
| 4 | O1-C2-C3-N4 -7°; C2-C3-N4-C5 -74°; C3-N4-C5-O6 -2°; C3-N4-C7-C8 -64°; N4-C7-C8-C9 77° | 3.2 |
| 5 | O1-C2-C3-N4 -7°; C2-C3-N4-C5 -77°; C3-N4-C5-O6 -3°; C3-N4-C7-C8 -66°; N4-C7-C8-C9 -178° | 4.3 |